Distorted molecules, calculated positions (nm) and forces (kJ/mol/nm, ±9). Atoms in the order of the SMILES, hydrogens last

# C=CC(C=C)S/C=C\NC(C)=O

Energy above the relaxed shape: 70.6 kJ/mol

Positions:
C1 -0.2105 -0.0991 0.0051
C2 -0.1005 -0.0873 0.0932
C3 -0.0876 0.0247 0.1907
C4 -0.0503 -0.0210 0.3293
C5 -0.0469 -0.1396 0.3735
S6 0.0479 0.1408 0.1320
C7 -0.0317 0.2123 -0.0065
C8 0.0023 0.1722 -0.1323
N9 0.0979 0.0787 -0.1609
C10 0.1298 0.0409 -0.2887
C11 0.2358 -0.0697 -0.3067
O12 0.0773 0.0903 -0.3865
H13 -0.2862 -0.0255 0.0093
H14 -0.2113 -0.1780 -0.0636
H15 -0.0211 -0.1538 0.0881
H16 -0.1822 0.0842 0.1899
H17 -0.0279 0.0695 0.3988
H18 -0.0255 -0.1661 0.4747
H19 -0.0753 -0.2238 0.3066
H20 -0.1006 0.2867 0.0077
H21 -0.0384 0.2210 -0.2196
H22 0.1402 0.0280 -0.0840
H23 0.2635 -0.1134 -0.2067
H24 0.3192 -0.0261 -0.3533
H25 0.1906 -0.1450 -0.3725

Forces:
C1 3698 653 3061
C2 -3947 1128 -2008
C3 -296 -80 -401
C4 147 6247 -78
C5 -513 -4732 162
S6 -398 -214 365
C7 1912 -2172 -1292
C8 -335 981 909
N9 493 -767 204
C10 230 -489 -863
C11 -1698 -285 1894
O12 -26 147 160
H13 -755 421 -86
H14 -236 -841 -888
H15 1279 -1246 -109
H16 727 -314 230
H17 -278 -1636 -1066
H18 200 57 422
H19 322 571 579
H20 -1524 1583 281
H21 -111 -80 -54
H22 -140 252 -56
H23 -106 233 -1088
H24 1087 418 -556
H25 268 163 278

Bond to hydrogen, length, relaxed length, force on H away from its neighbour:
C1–H13 0.1057 0.1082 831
C1–H14 0.1046 0.1079 1219
C2–H15 0.1037 0.1085 1784
C3–H16 0.1118 0.1093 -784
C4–H17 0.1163 0.1085 -1964
C5–H18 0.1068 0.1081 426
C5–H19 0.1112 0.1081 -863
C7–H20 0.1024 0.1080 2215
C8–H21 0.1080 0.1081 49
N9–H22 0.1014 0.1008 -227
C11–H23 0.1126 0.1088 -1083
C11–H24 0.1050 0.1088 1284
C11–H25 0.1097 0.1087 -389

# C=C[C@H]1NC(=O)NC1=O

Energy above the relaxed shape: 153.0 kJ/mol

Positions:
C1 -0.0666 0.2104 -0.0503
C2 -0.0053 0.1504 0.0512
C3 -0.0132 0.0030 0.0796
N4 -0.0947 -0.0731 -0.0117
C5 -0.0261 -0.1697 -0.0789
O6 -0.0673 -0.2485 -0.1601
N7 0.0919 -0.1479 -0.0269
C8 0.1243 -0.0623 0.0607
O9 0.2263 -0.0325 0.1172
H10 -0.0562 0.3167 -0.0659
H11 -0.1273 0.1551 -0.1205
H12 0.0568 0.2062 0.1200
H13 -0.0427 -0.0129 0.1836
H14 -0.1940 -0.0644 -0.0221
H15 0.1796 -0.2190 -0.0692

Forces:
C1 20 59 -25
C2 -73 -85 40
C3 -485 894 611
N4 -1830 488 -49
C5 -4123 1375 131
O6 629 -217 -19
N7 10132 -8606 -5156
C8 -1471 3789 3080
O9 489 -415 -251
H10 9 3 -7
H11 -23 -5 -10
H12 2 -2 2
H13 -65 15 9
H14 -34 120 96
H15 -3175 2587 1548

Bond to hydrogen, length, relaxed length, force on H away from its neighbour:
C1–H10 0.1079 0.1079 5
C1–H11 0.1080 0.1080 22
C2–H12 0.1082 0.1082 1
C3–H13 0.1093 0.1093 24
N4–H14 0.1002 0.1002 34
N7–H15 0.1206 0.1004 -4378

# C=C[C@H](O)OC=N

Energy above the relaxed shape: 22.0 kJ/mol

Positions:
C1 0.2582 0.0194 0.0209
C2 0.1423 0.0018 0.0835
C3 0.0114 0.0282 0.0179
O4 -0.0526 0.1168 0.0990
O5 -0.0572 -0.0994 0.0107
C6 -0.1739 -0.0966 -0.0538
N7 -0.2262 0.0101 -0.0986
H8 0.2616 0.0534 -0.0818
H9 0.3524 0.0011 0.0703
H10 0.1373 -0.0313 0.1864
H11 0.0235 0.0626 -0.0850
H12 -0.1396 0.1387 0.0421
H13 -0.2159 -0.1965 -0.0614
H14 -0.3135 -0.0106 -0.1453

Forces:
C1 26 -7 17
C2 304 -271 -282
C3 1049 -517 174
O4 -3585 1146 -1851
O5 -198 2 -72
C6 114 -54 63
N7 51 90 92
H8 3 -21 4
H9 19 25 12
H10 -24 7 -5
H11 -100 68 13
H12 2379 -487 1850
H13 -16 -8 -10
H14 -23 28 -5

Bond to hydrogen, length, relaxed length, force on H away from its neighbour:
C1–H8 0.1082 0.1082 -10
C1–H9 0.1079 0.1079 18
C2–H10 0.1082 0.1082 -6
C3–H11 0.1092 0.1092 -2
O4–H12 0.1062 0.0966 -3039
C6–H13 0.1086 0.1086 14
N7–H14 0.1011 0.1011 16

# N#Cc1ccc(C[C@H](O)[C@@H](O)[SiH3])cc1

Energy above the relaxed shape: 532.1 kJ/mol

Positions:
N1 -0.4837 -0.3815 -0.1121
C2 -0.3728 -0.3253 -0.0766
C3 -0.2644 -0.2407 -0.0383
C4 -0.2724 -0.1411 0.0327
C5 -0.1642 -0.0740 0.0831
C6 -0.0411 -0.0997 0.0091
C7 0.0862 -0.0214 0.0513
C8 0.0908 0.1173 -0.0394
O9 0.0999 0.0878 -0.1634
C10 0.2089 0.2061 -0.0113
O11 0.2114 0.3157 -0.0959
Si12 0.2314 0.2688 0.1750
C13 -0.0377 -0.2162 -0.0857
C14 -0.1374 -0.2799 -0.1168
H15 -0.3577 -0.1193 0.0956
H16 -0.1619 0.0170 0.1614
H17 0.0732 0.0023 0.1603
H18 0.1755 -0.0707 0.0271
H19 -0.0151 0.1736 -0.0164
H20 0.0063 0.0488 -0.1946
H21 0.3049 0.1305 -0.0346
H22 0.1911 0.2794 -0.1881
H23 0.3415 0.3759 0.1675
H24 0.0953 0.3136 0.2022
H25 0.2563 0.1701 0.2650
H26 0.0606 -0.2314 -0.1300
H27 -0.1400 -0.3612 -0.1709

Forces:
N1 8085 3756 2528
C2 -8832 -3462 -2255
C3 2141 -8975 -8616
C4 -2464 6596 7856
C5 5236 2705 -1339
C6 -674 -427 1901
C7 -2539 2013 -456
C8 -2861 778 6711
O9 -3174 -2797 -6991
C10 2805 -2114 1614
O11 -414 -130 -2120
Si12 -299 2025 -3434
C13 8381 7194 2817
C14 -9130 -201 3000
H15 -825 -227 -655
H16 -442 -2342 -1825
H17 480 -181 -959
H18 1192 -890 -27
H19 2258 -852 -162
H20 3156 1133 738
H21 -1895 1646 452
H22 391 782 1768
H23 -827 -651 275
H24 -180 542 346
H25 765 -1988 1625
H26 -87 -189 25
H27 -247 -3743 -2818

Bond to hydrogen, length, relaxed length, force on H away from its neighbour:
C4–H15 0.1082 0.1081 224
C5–H16 0.1201 0.1082 -2974
C7–H17 0.1123 0.1092 -1025
C7–H18 0.1048 0.1091 1440
C8–H19 0.1221 0.1096 -2381
O9–H20 0.1061 0.0961 -3418
C10–H21 0.1244 0.1099 -2547
O11–H22 0.1011 0.0964 -1971
Si12–H23 0.1538 0.1470 -1059
Si12–H24 0.1458 0.1477 399
Si12–H25 0.1359 0.1477 2661
C13–H26 0.1089 0.1081 -62
C14–H27 0.0977 0.1080 4682

# NCCP(=O)(O)O

Energy above the relaxed shape: 29.6 kJ/mol

Positions:
N1 -0.1802 0.0486 0.0088
C2 -0.1044 -0.0594 0.0678
C3 0.0216 -0.0917 -0.0060
P4 0.1341 0.0485 -0.0191
O5 0.1961 0.0841 0.1084
O6 0.0483 0.1577 -0.0924
O7 0.2395 0.0084 -0.1312
H8 -0.2477 0.0892 0.0721
H9 -0.2326 0.0078 -0.0676
H10 -0.0686 -0.0144 0.1730
H11 -0.1598 -0.1451 0.0976
H12 -0.0079 -0.1244 -0.1058
H13 0.0757 -0.1735 0.0416
H14 -0.0455 0.1484 -0.0625
H15 0.3281 0.0116 -0.0942

Forces:
N1 -440 -153 -1039
C2 1593 2115 4301
C3 51 -356 -915
P4 -77 70 67
O5 22 -3 -4
O6 -33 1 -6
O7 -40 -13 8
H8 97 -138 119
H9 -214 346 -198
H10 -650 -954 -1897
H11 -611 -846 -253
H12 331 -87 -227
H13 -90 17 43
H14 48 6 -5
H15 14 -5 6

Bond to hydrogen, length, relaxed length, force on H away from its neighbour:
N1–H8 0.1011 0.1011 -46
N1–H9 0.1012 0.1012 121
C2–H10 0.1199 0.1090 -2217
C2–H11 0.1063 0.1092 929
C3–H12 0.1091 0.1091 144
C3–H13 0.1090 0.1090 -39
O6–H14 0.0989 0.0989 -48
O7–H15 0.0961 0.0961 15

# CC#CCC(=N)OCC

Energy above the relaxed shape: 742.7 kJ/mol

Positions:
C1 0.0780 -0.4374 0.0811
C2 0.1069 -0.2904 0.0471
C3 0.1089 -0.1717 0.0176
C4 0.1358 -0.0478 0.0201
C5 -0.0263 0.0240 0.0000
N6 -0.1322 -0.0261 0.0198
O7 0.0135 0.1728 -0.0324
C8 -0.1212 0.2398 -0.0421
C9 -0.0851 0.3860 -0.0572
H10 0.1310 -0.5004 -0.0093
H11 0.1571 -0.4562 0.1580
H12 0.0000 -0.4657 0.0862
H13 0.1823 0.0130 -0.0912
H14 0.1942 -0.0130 0.0888
H15 -0.1362 -0.1173 0.0267
H16 -0.1997 0.1888 -0.1260
H17 -0.1644 0.2510 0.0680
H18 -0.0210 0.3995 -0.1502
H19 -0.1755 0.4595 -0.0853
H20 -0.0159 0.4224 0.0223

Forces:
C1 21296 6346 -4087
C2 -1818 -1287 -93
C3 -165 -9854 587
C4 -3442 9205 -8332
C5 8446 3848 396
N6 -3345 4723 -858
O7 -4566 -3341 489
C8 -642 601 1398
C9 158 2078 -3288
H10 -1346 1387 1761
H11 -1478 -332 63
H12 -17254 -5702 1908
H13 -1017 -2110 2838
H14 2668 2328 4241
H15 -76 -5578 855
H16 2343 1415 2424
H17 208 -1546 -2167
H18 -578 -260 788
H19 1707 -1660 1273
H20 -1097 -260 -198

Bond to hydrogen, length, relaxed length, force on H away from its neighbour:
C1–H10 0.1223 0.1087 -2600
C1–H11 0.1119 0.1089 -946
C1–H12 0.0831 0.1088 18247
C4–H13 0.1351 0.1091 -3638
C4–H14 0.0967 0.1091 5465
N6–H15 0.0915 0.1016 5625
C8–H16 0.1257 0.1090 -3655
C8–H17 0.1188 0.1089 -2230
C9–H18 0.1138 0.1089 -1001
C9–H19 0.1198 0.1088 -2604
C9–H20 0.1115 0.1088 -907